## Dissociation curves (calculated, gas phase, molecules kept rigid in the shapes that they have in contact, zero with the same shapes far apart, from a machine-learned potential, ±0.4 kJ/mol)

### CC(=O)CCS and C=O, C···O

distance (Å)	interaction energy (kJ/mol)
2.50	-11
2.70	-20
2.90	-23
3.10	-22
3.30	-19
3.60	-15
3.90	-11
4.40	-7
4.90	-5
5.90	-3
6.90	-2
8.90	-1

### C[C@@H]1CC(=O)N1 and c1ccsc1, N···S

distance (Å)	interaction energy (kJ/mol)
3.23	-13
3.43	-21
3.63	-23
3.83	-22
4.03	-19
4.33	-15
4.63	-12
5.13	-7
5.63	-5
6.63	-2
7.63	-1
9.63	0

### [SiH3]c1ccco1 and c1ccoc1, Si···C

distance (Å)	interaction energy (kJ/mol)
3.18	-8
3.38	-13
3.58	-14
3.78	-14
3.98	-12
4.28	-10
4.58	-7
5.08	-4
5.58	-3
6.58	-1
7.58	-1
9.58	0

### O=C([SiH3])C(=O)S and S, Si···S

distance (Å)	interaction energy (kJ/mol)
3.59	-9
3.79	-12
3.99	-13
4.19	-13
4.39	-11
4.69	-9
4.99	-7
5.49	-4
5.99	-3
6.99	-1
7.99	0
9.99	0

### O=C=CCCCl and Cl, Cl···Cl

distance (Å)	interaction energy (kJ/mol)
3.21	-6
3.41	-14
3.61	-16
3.81	-15
4.01	-13
4.31	-10
4.61	-7
5.11	-4
5.61	-2
6.61	-1
7.61	0
9.61	0

### FF and S=C=S, F···S

distance (Å)	interaction energy (kJ/mol)
2.77	0
2.97	-3
3.17	-4
3.37	-3
3.57	-3
3.87	-2
4.17	-1
4.67	-1
5.17	0
6.17	0
7.17	0
9.17	0